## Computed proton affinities (gas phase, 298.15 K, ±2 kJ/mol)

### S=CCc1ccco1

ion formed,atom,proton affinity (kJ/mol)
[SH+]=CCc1ccco1,S,833

### ON=Cc1cocc1CF

ion formed,atom,proton affinity (kJ/mol)
O[NH+]=Cc1cocc1CF,N,883
[OH2+]N=Cc1cocc1CF,O,783

### C=Cc1cccc(NC(=O)CS(C)(=O)=O)c1

ion formed,atom,proton affinity (kJ/mol)
C=Cc1cccc(NC(=[OH+])CS(C)(=O)=O)c1,O,874

### CC(=O)CC1C(=O)NC(=O)C1N

ion formed,atom,proton affinity (kJ/mol)
CC(=O)CC1C(=O)NC(=O)C1[NH3+],N,921
CC(=O)CC1C(=[OH+])NC(=O)C1N,O,885
CC(=O)CC1C(=O)NC(=[OH+])C1N,O,870

### CN(C)C1CC(C(C)(C)C)OC1=O

ion formed,atom,proton affinity (kJ/mol)
C[NH+](C)C1CC(C(C)(C)C)OC1=O,N,952
CN(C)C1CC(C(C)(C)C)OC1=[OH+],O,888

### OCCC1=CC1c1cccs1

ion formed,atom,proton affinity (kJ/mol)
[OH2+]CCC1=CC1c1cccs1,O,840